Computed enthalpies of homolysis (gas phase, 298.15 K, machine-learned potential, ±1.8 kJ/mol):

O=CCNCF

bond,radicals formed,enthalpy of homolysis (kJ/mol)
C-F,[CH2]NCC=O + [F],468.7
N-H,O=CC[N]CF + [H],423.6
C-H,O=CCN[CH]F + [H],412.0
C-N,[NH]CC=O + [CH2]F,385.3
C-H,O=[C]CNCF + [H],377.9
C-N,[CH2]C=O + [NH]CF,329.7
C-C,[CH]=O + [CH2]NCF,324.9
C-H,O=C[CH]NCF + [H],324.6

O=CCNC[N+](=O)[O-]

bond,radicals formed,enthalpy of homolysis (kJ/mol)
N-H,O=CC[N]C[N+](=O)[O-] + [H],433.0
C-H,O=[C]CNC[N+](=O)[O-] + [H],380.6
C-N,[NH]CC=O + [CH2][N+](=O)[O-],365.2
C-H,O=CCN[CH][N+](=O)[O-] + [H],357.0
C-H,O=C[CH]NC[N+](=O)[O-] + [H],330.5
C-N,[CH2]C=O + [NH]C[N+](=O)[O-],328.1
C-C,[CH]=O + [CH2]NC[N+](=O)[O-],325.0
C-N,[CH2]NCC=O + O=[N+][O-],240.3